Calculated proton affinities (isolated molecules, 298.15 K, ±0.5 kcal/mol)

NCNC(=O)NB(O)O

ion formed	atom	proton affinity (kcal/mol)
[NH3+]CNC(=O)NB(O)O	N	222.0
NCNC(=[OH+])NB(O)O	O	216.0
NCNC(=O)NB(O)[OH2+]	O	178.8

CC(=O)C(O)Br

ion formed	atom	proton affinity (kcal/mol)
CC(=[OH+])C(O)Br	O	190.4

COC=CCCN

ion formed	atom	proton affinity (kcal/mol)
COC=CCC[NH3+]	N	229.0
C[OH+]C=CCCN	O	190.4

C#CC1CCCC1S

ion formed	atom	proton affinity (kcal/mol)
C#CC1CCCC1[SH2+]	S	195.7

COC1CCN(Cl)C1

ion formed	atom	proton affinity (kcal/mol)
COC1CC[NH+](Cl)C1	N	216.5
C[OH+]C1CCN(Cl)C1	O	198.5

NC(=O)COC(=O)CF

ion formed	atom	proton affinity (kcal/mol)
NC(=[OH+])COC(=O)CF	O	206.0